Proton affinities, computed (isolated molecules, 298.15 K, ±1.8 kJ/mol):

CC(=O)N=CCF

ion formed: atom, proton affinity (kJ/mol)
- CC(=O)[NH+]=CCF: N, 883
- CC(=[OH+])N=CCF: O, 855

C=CC(Cl)SC#N

- C=CC(Cl)SC#[NH+]: N, 792
- C=CC(Cl)[SH+]C#N: S, 686